Geometry and vibrations, calculated (isolated molecules, Å, at the energy minimum)

CC#CC[C@@H](O)OC, C6H10O2:

18
CC#CC[C@@H](O)OC
C 2.555 0.238 -2.353
C 1.504 -0.371 -1.543
C 0.617 -0.883 -0.906
C -0.432 -1.467 -0.071
C -0.823 -0.528 1.065
O 0.290 -0.104 1.798
O -1.526 0.537 0.495
C -2.078 1.408 1.465
H 2.204 1.164 -2.805
H 3.430 0.464 -1.747
H 2.861 -0.436 -3.151
H -1.318 -1.681 -0.667
H -0.077 -2.401 0.363
H -1.459 -1.050 1.786
H 0.943 0.200 1.157
H -2.623 2.173 0.923
H -2.767 0.868 2.120
H -1.300 1.869 2.071

Vibrational wavenumbers, cm⁻¹: 16, 60, 78, 122, 189, 196, 250, 297, 373, 378, 421, 450, 582, 666, 770, 884, 941, 1049, 1057, 1060, 1104, 1147, 1173, 1187, 1215, 1263, 1293, 1372, 1395, 1421, 1452, 1474, 1480, 1493, 1494, 1498, 1523, 2318, 3014, 3032, 3050, 3067, 3095, 3116, 3124, 3125, 3152, 3760
Zero-point energy: 398.8 kJ/mol
Entropy at 298.15 K (vibrations below 60 cm^-1 counted as 60): 411.3 J/(mol K)
Rotational constants (GHz): 3.727, 1.011, 0.960

CC[C@@](O)(C[C@@H]1CO1)OC, C7H14O3:

24
CC[C@@](O)(C[C@@H]1CO1)OC
C 0.742 -0.421 2.475
C 0.299 -1.261 1.287
C 0.105 -0.474 -0.003
O -0.119 -1.435 -1.002
C -1.069 0.502 0.074
C -1.172 1.355 -1.157
C -2.438 1.522 -1.867
O -1.431 0.647 -2.388
O 1.225 0.338 -0.311
C 2.436 -0.369 -0.511
H 0.926 -1.056 3.340
H -0.016 0.307 2.761
H 1.657 0.125 2.252
H -0.642 -1.769 1.502
H 1.026 -2.047 1.082
H -0.530 -0.988 -1.753
H -0.945 1.155 0.937
H -1.980 -0.081 0.208
H -0.419 2.123 -1.268
H -3.321 1.021 -1.491
H -2.609 2.408 -2.463
H 3.146 0.349 -0.910
H 2.301 -1.184 -1.220
H 2.828 -0.769 0.427

Vibrational wavenumbers, cm⁻¹: 62, 102, 118, 134, 159, 193, 226, 246, 296, 320, 368, 398, 440, 482, 535, 584, 636, 762, 780, 792, 872, 904, 952, 962, 1008, 1053, 1081, 1101, 1119, 1132, 1160, 1170, 1186, 1188, 1218, 1236, 1278, 1291, 1319, 1332, 1376, 1421, 1444, 1464, 1471, 1474, 1492, 1506, 1511, 1516, 1528, 1533, 3024, 3047, 3057, 3060, 3094, 3102, 3114, 3116, 3120, 3128, 3145, 3177, 3213, 3742
Zero-point energy: 550.7 kJ/mol
Entropy at 298.15 K (vibrations below 60 cm^-1 counted as 60): 430.0 J/(mol K)
Rotational constants (GHz): 2.211, 0.884, 0.789

CC[C@@](O)(C[C@H]1CO1)OC, C7H14O3:

24
CC[C@@](O)(C[C@H]1CO1)OC
C 1.377 -0.373 -2.160
C 1.080 -1.173 -0.902
C 0.205 -0.447 0.115
O -0.057 -1.382 1.124
C 0.906 0.792 0.673
C 0.228 1.526 1.802
C -1.211 1.727 1.947
O -0.522 0.758 2.762
O -0.998 0.030 -0.473
C -1.817 -0.974 -1.047
H 1.976 0.511 -1.945
H 1.936 -0.978 -2.872
H 0.459 -0.041 -2.641
H 0.576 -2.107 -1.152
H 2.002 -1.454 -0.394
H -0.388 -0.886 1.888
H 1.889 0.471 1.023
H 1.064 1.505 -0.138
H 0.864 2.265 2.278
H -1.873 1.303 1.209
H -1.565 2.588 2.499
H -2.788 -0.518 -1.219
H -1.417 -1.320 -2.003
H -1.927 -1.823 -0.373

Vibrational wavenumbers, cm⁻¹: 54, 109, 135, 152, 175, 203, 226, 247, 307, 327, 358, 402, 443, 492, 555, 656, 699, 747, 778, 798, 850, 897, 939, 977, 997, 1066, 1076, 1106, 1111, 1133, 1151, 1171, 1185, 1194, 1216, 1241, 1272, 1306, 1333, 1375, 1378, 1420, 1454, 1467, 1469, 1483, 1494, 1507, 1512, 1518, 1528, 1530, 3026, 3047, 3052, 3061, 3096, 3101, 3104, 3121, 3127, 3128, 3134, 3139, 3248, 3665
Zero-point energy: 551.9 kJ/mol
Entropy at 298.15 K (vibrations below 60 cm^-1 counted as 60): 424.5 J/(mol K)
Rotational constants (GHz): 2.115, 0.970, 0.866

CC[C@@](O)(CCN)OC, C6H15NO2:

24
CC[C@@](O)(CCN)OC
C 2.299 -0.458 -1.131
C 0.818 -0.571 -1.457
C -0.114 -0.068 -0.359
O -1.401 -0.082 -0.912
C -0.037 -0.926 0.903
C -0.945 -0.451 2.028
N -2.360 -0.552 1.637
O 0.241 1.237 0.079
C 0.182 2.235 -0.922
H 2.579 -1.097 -0.295
H 2.566 0.565 -0.869
H 2.901 -0.759 -1.988
H 0.545 -1.606 -1.662
H 0.581 -0.012 -2.363
H -2.024 -0.073 -0.164
H 0.990 -0.919 1.266
H -0.285 -1.954 0.626
H -0.720 -1.020 2.935
H -0.732 0.597 2.230
H -2.646 -1.522 1.607
H -2.950 -0.093 2.317
H 0.995 2.132 -1.645
H 0.288 3.188 -0.412
H -0.771 2.206 -1.449

Vibrational wavenumbers, cm⁻¹: 72, 104, 134, 178, 200, 205, 231, 267, 283, 325, 333, 404, 447, 489, 562, 602, 729, 783, 791, 858, 883, 935, 975, 989, 1019, 1067, 1093, 1107, 1127, 1146, 1186, 1199, 1222, 1246, 1299, 1316, 1334, 1376, 1394, 1419, 1427, 1468, 1472, 1492, 1504, 1507, 1511, 1517, 1522, 1529, 1656, 3011, 3021, 3043, 3046, 3056, 3092, 3098, 3102, 3115, 3118, 3128, 3140, 3501, 3548, 3589
Zero-point energy: 571.5 kJ/mol
Entropy at 298.15 K (vibrations below 60 cm^-1 counted as 60): 417.6 J/(mol K)
Rotational constants (GHz): 2.302, 1.151, 1.008